A distorted molecule, calculated positions (Å) and forces (eV/Å, ±0.009). Atoms in the order of the SMILES, hydrogens last

**C=C[C@@H](CCl)N/C=C/C(F)F**

Energy above the relaxed shape: 3.095 eV

atom x y z Fx Fy Fz
C1 -0.560 2.541 0.123 1.753 -5.231 -5.918
C2 0.190 1.595 0.656 1.883 -0.763 -4.682
C3 1.059 0.637 -0.372 -2.525 0.082 3.739
C4 2.481 1.189 -0.495 -2.250 -0.132 0.748
Cl5 3.379 0.114 -1.474 1.318 -0.962 -0.975
N6 1.074 -0.720 0.381 5.060 4.184 -1.984
C7 0.057 -1.481 0.353 -8.622 -4.669 -0.851
C8 -1.287 -1.296 0.008 -0.354 4.031 0.358
C9 -2.498 -2.334 0.200 2.723 5.356 -2.711
F10 -3.133 -2.535 -0.961 -0.333 -0.201 -0.903
F11 -3.391 -1.885 1.030 -1.322 0.591 1.691
H12 -1.034 3.156 0.643 -3.827 5.359 4.524
H13 -0.949 2.449 -0.946 1.060 0.290 1.330
H14 0.433 1.618 1.645 0.774 -0.323 2.518
H15 0.482 0.633 -1.322 0.573 -0.437 0.449
H16 2.389 2.140 -0.989 0.295 0.415 0.088
H17 2.884 1.239 0.507 0.388 0.269 -0.012
H18 1.923 -1.216 0.121 0.005 0.104 0.314
H19 0.040 -2.544 0.575 1.788 -0.204 0.463
H20 -1.564 -0.111 -0.145 0.090 -3.211 0.063
H21 -2.055 -3.164 0.480 1.524 -4.547 1.750

Bond to hydrogen, length, relaxed length, force on H away from its neighbour:
C1–H12 0.935 1.081 7.985
C1–H13 1.141 1.083 -1.630
C2–H14 1.019 1.084 2.622
C3–H15 1.112 1.098 -0.680
C4–H16 1.076 1.084 0.301
C4–H17 1.081 1.087 0.146
N6–H18 1.017 1.007 -0.127
C7–H19 1.086 1.084 0.266
C8–H20 1.227 1.079 -3.130
C9–H21 0.982 1.090 5.032